Computed reaction thermochemistry (gas phase, 298.15 K, machine-learned potential, ±3 kJ/mol)

reaction                                                                                              type                                             heat of reaction (kJ/mol)  Gibbs energy of reaction (kJ/mol)  log10 K
CCc1cccc(C(=O)NCF)c1 + ClCl (chlorine) -> CCc1cccc(C(=O)NCF)c1Cl + Cl (hydrogen chloride)             chlorination of the aromatic ring                -109                       -107                               18.7
CCc1cccc(C(=O)NCF)c1 + ClCl (chlorine) -> O=C(NCF)c1cccc(CCCl)c1 + Cl (hydrogen chloride)             chlorination of a saturated carbon               -115                       -110                               19.2
CCc1cccc(C(=O)NCF)c1 + O[N+](=O)[O-] (nitric acid) -> CCc1cc(C(=O)NCF)cc([N+](=O)[O-])c1 + O (water)  nitration of the aromatic ring with nitric acid  -118                       -111                               19.5
CCc1cccc(C(=O)NCF)c1 + O[N+](=O)[O-] (nitric acid) -> CCc1ccc([N+](=O)[O-])c(C(=O)NCF)c1 + O (water)  nitration of the aromatic ring with nitric acid  -109                       -103                               18.0
CCc1cccc(C(=O)NCF)c1 + O (water) -> CCc1cccc(C(=O)O)c1 + NCF                                          hydrolysis of the C(=O)-N bond                   -3                         -9                                 1.5
CCc1cccc(C(=O)NCF)c1 + ClCl (chlorine) -> CCc1cc(C(=O)NCF)ccc1Cl + Cl (hydrogen chloride)             chlorination of the aromatic ring                -119                       -115                               20.1
CCc1cccc(C(=O)NCF)c1 + ClCl (chlorine) -> CCc1cccc(C(=O)NC(F)Cl)c1 + Cl (hydrogen chloride)           chlorination of a saturated carbon               -126                       -124                               21.7
CCc1cccc(C(=O)NCF)c1 + C (methane) -> CC (ethane) + Cc1cccc(C(=O)NCF)c1                               exchange of groups with methane                  8                          1                                  -0.2